Computed acidities of CC(=O)NC=CN=[N+]=[N-] (gas phase, 298.15 K, from a machine-learned potential, ±0.02 eV)

| ion formed | atom | deprotonation enthalpy (eV) |
| --- | --- | --- |
| CC(=O)[N-]C=CN=[N+]=[N-] | N | 15.036 |
| [CH2-]C(=O)NC=CN=[N+]=[N-] | C | 15.762 |